# Calculated deprotonation enthalpies (isolated molecules, 298.15 K, machine-learned potential, ±0.5 kcal/mol)

## CC(C)(C)c1ccc2c(C#N)c[nH]c2c1

ion formed: atom | deprotonation enthalpy (kcal/mol)
- CC(C)(C)c1ccc2c(C#N)c[n-]c2c1: N | 332.4

## O=C(C=CCCl)CF

- O=C(C=CCCl)[CH-]F: C | 352.8